**Conformers, calculated (isolated molecules, atoms numbered as in the SMILES, hydrogens last, machine-learned potential, ±0.1 kcal/mol)**

COc1ccc([C@H](Cl)CCS)cc1

{"conformer": "1", "shape": "C1-O2-C3-C4 1°; C5-C6-C7-Cl8 -124°; C6-C7-C9-C10 -58°; C7-C9-C10-S11 -61°; C9-C10-S11-H24 -62°", "relative_energy_kcal_per_mol": 0.00}
{"conformer": "2", "shape": "C1-O2-C3-C4 0°; C5-C6-C7-Cl8 62°; C6-C7-C9-C10 -179°; C7-C9-C10-S11 58°; C9-C10-S11-H24 -80°", "relative_energy_kcal_per_mol": 0.24}
{"conformer": "3", "shape": "C1-O2-C3-C4 -178°; C5-C6-C7-Cl8 68°; C6-C7-C9-C10 -56°; C7-C9-C10-S11 -61°; C9-C10-S11-H24 80°", "relative_energy_kcal_per_mol": 0.41}
{"conformer": "4", "shape": "C1-O2-C3-C4 -179°; C5-C6-C7-Cl8 57°; C6-C7-C9-C10 -58°; C7-C9-C10-S11 -65°; C9-C10-S11-H24 175°", "relative_energy_kcal_per_mol": 0.94}
{"conformer": "5", "shape": "C1-O2-C3-C4 -179°; C5-C6-C7-Cl8 65°; C6-C7-C9-C10 -61°; C7-C9-C10-S11 178°; C9-C10-S11-H24 62°", "relative_energy_kcal_per_mol": 0.95}

COc1ccc([C@H](Cl)CCc2ccco2)cc1

{"conformer": "1", "shape": "C1-O2-C3-C4 -178°; C5-C6-C7-Cl8 62°; C6-C7-C9-C10 -174°; C7-C9-C10-C11 59°; C9-C10-C11-C12 -110°", "relative_energy_kcal_per_mol": 0.00}
{"conformer": "2", "shape": "C1-O2-C3-C4 -179°; C5-C6-C7-Cl8 -126°; C6-C7-C9-C10 -174°; C7-C9-C10-C11 58°; C9-C10-C11-C12 -114°", "relative_energy_kcal_per_mol": 0.14}
{"conformer": "3", "shape": "C1-O2-C3-C4 0°; C5-C6-C7-Cl8 -126°; C6-C7-C9-C10 -63°; C7-C9-C10-C11 -70°; C9-C10-C11-C12 -102°", "relative_energy_kcal_per_mol": 0.72}
{"conformer": "4", "shape": "C1-O2-C3-C4 0°; C5-C6-C7-Cl8 55°; C6-C7-C9-C10 -63°; C7-C9-C10-C11 -70°; C9-C10-C11-C12 -103°", "relative_energy_kcal_per_mol": 0.91}
{"conformer": "5", "shape": "C1-O2-C3-C4 0°; C5-C6-C7-Cl8 -120°; C6-C7-C9-C10 -60°; C7-C9-C10-C11 -177°; C9-C10-C11-C12 -115°", "relative_energy_kcal_per_mol": 0.99}

COc1ccc([C@H](Cl)CCc2ccncc2)cc1

{"conformer": "1", "shape": "C1-O2-C3-C4 -174°; C5-C6-C7-Cl8 -117°; C6-C7-C9-C10 -58°; C7-C9-C10-C11 82°; C9-C10-C11-C12 -118°", "relative_energy_kcal_per_mol": 0.00}
{"conformer": "2", "shape": "C1-O2-C3-C4 0°; C5-C6-C7-Cl8 -125°; C6-C7-C9-C10 -175°; C7-C9-C10-C11 58°; C9-C10-C11-C12 -102°", "relative_energy_kcal_per_mol": 0.19}
{"conformer": "3", "shape": "C1-O2-C3-C4 1°; C5-C6-C7-Cl8 -113°; C6-C7-C9-C10 -58°; C7-C9-C10-C11 -58°; C9-C10-C11-C12 115°", "relative_energy_kcal_per_mol": 0.21}
{"conformer": "4", "shape": "C1-O2-C3-C4 1°; C5-C6-C7-Cl8 61°; C6-C7-C9-C10 -175°; C7-C9-C10-C11 58°; C9-C10-C11-C12 -104°", "relative_energy_kcal_per_mol": 0.40}
{"conformer": "5", "shape": "C1-O2-C3-C4 179°; C5-C6-C7-Cl8 -113°; C6-C7-C9-C10 -59°; C7-C9-C10-C11 -58°; C9-C10-C11-C12 -63°", "relative_energy_kcal_per_mol": 0.41}